## Computed geometry of CCCC[C@H](Cl)Br, C5H10BrCl (isolated molecules, Å, at the energy minimum)

17
C5H10BrCl
C 2.0385 1.5623 -0.3890
C 1.2503 0.5275 0.3997
C -0.0600 0.1529 -0.2793
C -0.8325 -0.8884 0.5202
C -2.0963 -1.3430 -0.1729
Cl -3.2653 -0.0214 -0.3462
Br -2.9099 -2.8175 0.7978
H 2.9659 1.8230 0.1183
H 1.4598 2.4764 -0.5209
H 2.2936 1.1848 -1.3794
H 1.8565 -0.3715 0.5345
H 1.0381 0.9096 1.4009
H -0.6732 1.0457 -0.4114
H 0.1483 -0.2371 -1.2802
H -0.2111 -1.7736 0.6708
H -1.0937 -0.5024 1.5066
H -1.9091 -1.7270 -1.1695

Rotational constants (GHz): 2.551, 0.554, 0.468